## Calculated reaction enthalpies from bond strengths (isolated molecules, 298.15 K, bond dissociation enthalpies in kJ/mol, machine-learned potential, ±2 kJ/mol)

CSc1ccc2cccc(N)c2c1 + N → CSN + Nc1cccc2ccccc12: ΔH 56.5 kJ/mol
  broken: S-C in CSc1ccc2cccc(N)c2c1 360.6, N-H in N 448.6
  formed: S-N in CSN 280.9, C-H in Nc1cccc2ccccc12 471.8